Calculated tautomers (gas phase, 298.15 K, ±2 kJ/mol)

tautomer A: tautomer B | ΔH (A to B) (kJ/mol) | ΔG (A to B) (kJ/mol)
CC(=O)NC1C=CCCC1C(C)C: CC(O)=NC1C=CCCC1C(C)C | 63.4 | 67.6
CC(=O)NC1C=CCCC1C(C)C: C=C(O)NC1C=CCCC1C(C)C | 109.3 | 112.8
CC(=O)NC1C=CCCC1C=O: CC(O)=NC1C=CCCC1C=O | 52.6 | 54.3
CC(=O)NC1C=CCCC1C=O: CC(O)=NC1C=CCCC1=CO | 80.7 | 83.9
CC(=O)NC1C=CCCC1C=O: CC(=O)NC1C=CCCC1=CO | 9.7 | 13.8
CC(=O)NC1C=CCCC1C=O: C=C(O)NC1C=CCCC1C=O | 108.5 | 112.8
CC(=O)NC1C=CCCC1S(C)(=O)=O: CC(O)=NC1C=CCCC1S(C)(=O)=O | 51.9 | 50.7
CC(=O)NC1C=CCCC1S(C)(=O)=O: C=C(O)NC1C=CCCC1S(C)(=O)=O | 100.3 | 104.2
CC(=O)NC1C=CCCC1c1ccc(C)cc1: C=C(O)NC1C=CCCC1c1ccc(C)cc1 | 105.9 | 110.3
CC(=O)NC1C=CCCC1c1ccc(C)cc1: CC(O)=NC1C=CCCC1c1ccc(C)cc1 | 48.0 | 52.0
CC(=O)OC1C=CCCC1: C=C(O)OC1C=CCCC1 | 110.2 | 113.3
CC(=O)OC1C=CCCC1C1CO1: C=C(O)OC1C=CCCC1C1CO1 | 111.7 | 115.7
CC(=O)OC1CCC=CC1c1ccco1: C=C(O)OC1CCC=CC1c1ccco1 | 113.1 | 115.5
CCC1CCC=CC1C=O: CCC1CCC=CC1=CO | 14.9 | 17.8